**Electron affinities of radicals (calculated, isolated molecules, 298.15 K, machine-learned potential, ±2 kJ/mol)**

{"radical": "C=CC([N]C=CC1CCC1)[Si](C)(C)C", "anion": "C=CC([N-]C=CC1CCC1)[Si](C)(C)C", "electron_affinity_kj_per_mol": 132}